Bond dissociation enthalpies of C#CCC#CCC(N)=O, calculated (gas phase, 298.15 K, ±0.02 eV)

| bond | radicals formed | bond dissociation enthalpy (eV) |
| --- | --- | --- |
| C-C | [C]#C + [CH2]C#CCC(N)=O | 4.831 |
| C-C | C#C[CH2] + [C]#CCC(N)=O | 4.838 |
| C-C | [C]#CCC#C + [CH2]C(N)=O | 5.330 |
| C-C | C#CCC#C[CH2] + N[C]=O | 3.352 |
| C-N | C#CCC#CC[C]=O + amino radical, [NH2] | 4.416 |
| C-H | [C]#CCC#CCC(N)=O + hydrogen atom, [H] | 5.799 |
| C-H | C#C[CH]C#CCC(N)=O + hydrogen atom, [H] | 3.506 |
| C-H | C#CCC#C[CH]C(N)=O + hydrogen atom, [H] | 3.745 |
| N-H | C#CCC#CCC([NH])=O + hydrogen atom, [H] | 4.989 |